**Bonds broken and formed (calculated, gas phase, 298.15 K, bond dissociation enthalpies in kcal/mol, from a machine-learned potential, ±0.4 kcal/mol)**

CON(Cl)C(=O)O + [H][H] → CONC(=O)O + Cl; broken N-Cl in CON(Cl)C(=O)O 42.1, H-H in [H][H] 104.1; formed N-H in CONC(=O)O 87.4, Cl-H in Cl 103.0; ΔH 146.2 - 190.4 = -44.2 kcal/mol

C=CCC(C)(C)S + F → C=CCF + CC(C)S; broken C-C in C=CCC(C)(C)S 68.7, F-H in F 136.3; formed C-F in C=CCF 97.3, C-H in CC(C)S 92.8; ΔH 205.0 - 190.1 = 14.9 kcal/mol